**Conformers (computed, isolated molecules, atoms numbered as in the SMILES, hydrogens last, ±0.004 eV)**

C=C(C)/C=C/C=C\S(C)(=O)=O

conformer: shape, ΔE (eV)
1: C1-C2-C4-C5 -180°; C4-C5-C6-C7 178°; C6-C7-S8-C9 -89°, 0.000
2: C1-C2-C4-C5 180°; C4-C5-C6-C7 -180°; C6-C7-S8-C9 180°, 0.082
3: C1-C2-C4-C5 -29°; C4-C5-C6-C7 178°; C6-C7-S8-C9 -82°, 0.145

C=C(C)/C=C\C=C\S(C)(=O)=O

1: C1-C2-C4-C5 -179°; C4-C5-C6-C7 179°; C6-C7-S8-C9 -113°, 0.000
2: C1-C2-C4-C5 -46°; C4-C5-C6-C7 173°; C6-C7-S8-C9 -111°, 0.027
3: C1-C2-C4-C5 48°; C4-C5-C6-C7 -175°; C6-C7-S8-C9 -113°, 0.032

C=C(C)/C=C/C=C/[SiH3]

1: C1-C2-C4-C5 180°; C4-C5-C6-C7 -180°, 0.000
2: C1-C2-C4-C5 179°; C4-C5-C6-C7 -28°, 0.137
3: C1-C2-C4-C5 -34°; C4-C5-C6-C7 179°, 0.138
4: C1-C2-C4-C5 -34°; C4-C5-C6-C7 -28°, 0.269